**Conformers (computed, isolated molecules, atoms numbered as in the SMILES, hydrogens last, from a machine-learned potential, ±0.004 eV)**

**CNC(=O)NC=O**

conformer,shape,ΔE (eV)
1,C1-N2-C3-O4 2°; N2-C3-N5-C6 2°; C3-N5-C6-O7 0°; hydrogen bond N2-H···O7 1.93 Å,0.000
2,C1-N2-C3-O4 -7°; N2-C3-N5-C6 -179°; C3-N5-C6-O7 -178°,0.190
3,C1-N2-C3-O4 179°; N2-C3-N5-C6 -180°; C3-N5-C6-O7 180°,0.241
4,C1-N2-C3-O4 -5°; N2-C3-N5-C6 21°; C3-N5-C6-O7 174°,0.259

**O=C(Oc1cnncn1)c1ccccc1OCCO**

conformer,shape,ΔE (eV)
1,O1-C2-O3-C4 13°; C2-O3-C4-C5 -38°; O1-C2-C10-C11 34°; C14-C15-O16-C17 13°; C15-O16-C17-C18 172°; hydrogen bond O19-H···N9 2.11 Å,0.000
2,O1-C2-O3-C4 -1°; C2-O3-C4-C5 -52°; O1-C2-C10-C11 -152°; C14-C15-O16-C17 33°; C15-O16-C17-C18 150°; hydrogen bond O19-H···O1 2.12 Å,0.050
3,O1-C2-O3-C4 1°; C2-O3-C4-C5 48°; O1-C2-C10-C11 143°; C14-C15-O16-C17 -45°; C15-O16-C17-C18 -71°; hydrogen bond O19-H···O1 1.98 Å,0.094
4,O1-C2-O3-C4 5°; C2-O3-C4-C5 48°; O1-C2-C10-C11 -150°; C14-C15-O16-C17 46°; C15-O16-C17-C18 74°; hydrogen bond O19-H···O1 1.97 Å,0.110
5,O1-C2-O3-C4 3°; C2-O3-C4-C5 -39°; O1-C2-C10-C11 35°; C14-C15-O16-C17 74°; C15-O16-C17-C18 -177°,0.189

**CC(=O)Nc1ccc(Cl)cc1CO**

conformer,shape,ΔE (eV)
1,C1-C2-N4-C5 -177°; C2-N4-C5-C6 18°; C10-C11-C12-O13 125°; C11-C12-O13-H23 -60°; hydrogen bond N4-H···O13 2.04 Å,0.000
2,C1-C2-N4-C5 171°; C2-N4-C5-C6 -119°; C10-C11-C12-O13 77°; C11-C12-O13-H23 66°; hydrogen bond O13-H···O3 1.94 Å,0.050
3,C1-C2-N4-C5 180°; C2-N4-C5-C6 -21°; C10-C11-C12-O13 -124°; C11-C12-O13-H23 177°; hydrogen bond N4-H···O13 2.01 Å,0.059
4,C1-C2-N4-C5 3°; C2-N4-C5-C6 44°; C10-C11-C12-O13 119°; C11-C12-O13-H23 -61°; hydrogen bond N4-H···O13 2.17 Å,0.153
5,C1-C2-N4-C5 176°; C2-N4-C5-C6 5°; C10-C11-C12-O13 0°; C11-C12-O13-H23 -180°,0.221

**COc1ccc(CC=C=C[N+](=O)[O-])cc1**

conformer,shape,ΔE (eV)
1,C1-O2-C3-C4 1°; C5-C6-C7-C8 -67°; C6-C7-C8-C9 -3°; C9-C10-N11-O12 0°,0.000
2,C1-O2-C3-C4 178°; C5-C6-C7-C8 -105°; C6-C7-C8-C9 1°; C9-C10-N11-O12 -2°,0.000
3,C1-O2-C3-C4 180°; C5-C6-C7-C8 67°; C6-C7-C8-C9 2°; C9-C10-N11-O12 1°,0.009
4,C1-O2-C3-C4 180°; C5-C6-C7-C8 97°; C6-C7-C8-C9 124°; C9-C10-N11-O12 178°,0.061
5,C1-O2-C3-C4 179°; C5-C6-C7-C8 -89°; C6-C7-C8-C9 -118°; C9-C10-N11-O12 0°,0.062

**O=CNC(=O)NF**

conformer,shape,ΔE (eV)
1,O1-C2-N3-C4 179°; C2-N3-C4-O5 -1°; N3-C4-N6-F7 26°,0.000
2,O1-C2-N3-C4 5°; C2-N3-C4-O5 164°; N3-C4-N6-F7 164°; hydrogen bond N6-H···O1 1.96 Å,0.048
3,O1-C2-N3-C4 173°; C2-N3-C4-O5 -158°; N3-C4-N6-F7 45°,0.150
4,O1-C2-N3-C4 -175°; C2-N3-C4-O5 158°; N3-C4-N6-F7 -176°,0.253

**CCO[C@@H]1C[C@@]1(S[C@H](c1nnon1)N(C)C)C(C)(C)C**

conformer,shape,ΔE (eV)
1,C1-C2-O3-C4 -177°; C2-O3-C4-C5 159°; C5-C6-S7-C8 26°; C6-S7-C8-C9 -91°; S7-C8-C9-N10 -55°,0.000
2,C1-C2-O3-C4 72°; C2-O3-C4-C5 -93°; C5-C6-S7-C8 -122°; C6-S7-C8-C9 -94°; S7-C8-C9-N10 -52°,0.061
3,C1-C2-O3-C4 76°; C2-O3-C4-C5 155°; C5-C6-S7-C8 36°; C6-S7-C8-C9 55°; S7-C8-C9-N10 84°,0.081
4,C1-C2-O3-C4 -175°; C2-O3-C4-C5 158°; C5-C6-S7-C8 28°; C6-S7-C8-C9 -91°; S7-C8-C9-N10 -59°,0.092
5,C1-C2-O3-C4 -77°; C2-O3-C4-C5 175°; C5-C6-S7-C8 43°; C6-S7-C8-C9 -157°; S7-C8-C9-N10 -49°,0.178